# Calculated conformers (isolated molecules, atoms numbered as in the SMILES, hydrogens last, from a machine-learned potential, ±0.4 kJ/mol)

## Cn1nccc1/N=N/[C@]12CCS[C@@H]1C[C@H](NN)OC2

conformer	shape	energy above the lowest (kJ/mol)
1	C5-C6-N7-N8 -5°; N7-N8-C9-C10 -68°; C14-C15-N16-N17 -178°; C15-N16-N17-H34 32°; N8 on C9 axial; C10 on C9 equatorial; S12 on C13 equatorial; N16 on C15 equatorial	0.0
2	C5-C6-N7-N8 174°; N7-N8-C9-C10 -53°; C14-C15-N16-N17 -178°; C15-N16-N17-H34 31°; N8 on C9 axial; C10 on C9 equatorial; S12 on C13 equatorial; N16 on C15 equatorial	0.3
3	C5-C6-N7-N8 -2°; N7-N8-C9-C10 -58°; C14-C15-N16-N17 175°; C15-N16-N17-H34 -162°; N8 on C9 axial; C10 on C9 equatorial; S12 on C13 equatorial; N16 on C15 equatorial	1.6
4	C5-C6-N7-N8 174°; N7-N8-C9-C10 -50°; C14-C15-N16-N17 -69°; C15-N16-N17-H34 -30°; N8 on C9 axial; C10 on C9 equatorial; S12 on C13 equatorial; N16 on C15 equatorial	2.7
5	C5-C6-N7-N8 5°; N7-N8-C9-C10 -57°; C14-C15-N16-N17 -61°; C15-N16-N17-H34 -80°; N8 on C9 axial; C10 on C9 equatorial; S12 on C13 equatorial; N16 on C15 equatorial	5.8

## Cn1nccc1/N=N/[C@]12CCS[C@@H]1C[C@@H](NN)OC2

conformer	shape	energy above the lowest (kJ/mol)
1	C5-C6-N7-N8 -5°; N7-N8-C9-C10 -71°; C14-C15-N16-N17 174°; C15-N16-N17-H34 90°; N8 on C9 axial; C10 on C9 equatorial; S12 on C13 equatorial; N16 on C15 axial; hydrogen bond N17-H···O18 2.28 Å	0.0
2	C5-C6-N7-N8 -3°; N7-N8-C9-C10 -54°; C14-C15-N16-N17 -168°; C15-N16-N17-H34 -82°; N8 on C9 axial; C10 on C9 equatorial; S12 on C13 equatorial; N16 on C15 axial	0.4
3	C5-C6-N7-N8 -6°; N7-N8-C9-C10 -27°; C14-C15-N16-N17 178°; C15-N16-N17-H34 86°	3.7
4	C5-C6-N7-N8 166°; N7-N8-C9-C10 -31°; C14-C15-N16-N17 178°; C15-N16-N17-H34 86°	5.9
5	C5-C6-N7-N8 0°; N7-N8-C9-C10 -16°; C14-C15-N16-N17 63°; C15-N16-N17-H34 80°	8.9

## Cn1nccc1OC(F)(F)F

conformer	shape	energy above the lowest (kJ/mol)
1	C5-C6-O7-C8 -81°; C6-O7-C8-F9 -176°	0.0
2	C5-C6-O7-C8 -24°; C6-O7-C8-F9 64°	2.8

## Cn1nccc1O[C@H]1CC[C@H]2CCCS[C@H]2C1

conformer	shape	energy above the lowest (kJ/mol)
1	C5-C6-O7-C8 5°; C6-O7-C8-C9 78°; O7 on C8 equatorial; C12 on C11 axial; S15 on C16 equatorial; C10 on C11 equatorial; C17 on C16 axial	0.0
2	C5-C6-O7-C8 -9°; C6-O7-C8-C9 162°; O7 on C8 equatorial; C12 on C11 axial; S15 on C16 equatorial; C10 on C11 equatorial; C17 on C16 axial	0.1
3	C5-C6-O7-C8 -93°; C6-O7-C8-C9 75°; O7 on C8 equatorial; C12 on C11 axial; S15 on C16 equatorial; C10 on C11 equatorial; C17 on C16 axial	7.0
4	C5-C6-O7-C8 -77°; C6-O7-C8-C9 -54°; O7 on C8 equatorial; C12 on C11 axial; S15 on C16 equatorial; C10 on C11 equatorial; C17 on C16 axial	8.0

## Cn1nccc1O[C@H]1CC[C@H]2CCCS[C@@H]2C1

conformer	shape	energy above the lowest (kJ/mol)
1	C5-C6-O7-C8 7°; C6-O7-C8-C9 74°; O7 on C8 axial; C12 on C11 equatorial; S15 on C16 equatorial; C10 on C11 equatorial; C17 on C16 equatorial	0.0
2	C5-C6-O7-C8 -6°; C6-O7-C8-C9 163°; O7 on C8 axial; C12 on C11 equatorial; S15 on C16 equatorial; C10 on C11 equatorial; C17 on C16 equatorial	0.3
3	C5-C6-O7-C8 -4°; C6-O7-C8-C9 161°; O7 on C8 axial; C12 on C11 equatorial; S15 on C16 equatorial; C10 on C11 equatorial; C17 on C16 equatorial	0.4
4	C5-C6-O7-C8 -92°; C6-O7-C8-C9 73°; O7 on C8 axial; C12 on C11 equatorial; S15 on C16 equatorial; C10 on C11 equatorial; C17 on C16 equatorial	6.8
5	C5-C6-O7-C8 -63°; C6-O7-C8-C9 88°; O7 on C8 axial; C12 on C11 equatorial; S15 on C16 equatorial; C10 on C11 equatorial; C17 on C16 equatorial	9.8

## Cn1ncnc1C=O

conformer	shape	energy above the lowest (kJ/mol)
1	N5-C6-C7-O8 -180°	0.0
2	N5-C6-C7-O8 0°	24.7